Calculated conformers (isolated molecules, atoms numbered as in the SMILES, hydrogens last, from a machine-learned potential, ±0.4 kJ/mol)

**CC(C)(C)c1cccc(S(=O)(=O)NCO)c1**

conformer: shape | ΔE (kJ/mol)
1: C1-C2-C5-C6 -118°; C8-C9-S10-O11 38°; C9-S10-N13-C14 -87°; S10-N13-C14-O15 -73°; N13-C14-O15-H32 62°; hydrogen bond O15-H···O12 2.15 Å | 0.00
2: C1-C2-C5-C6 -60°; C8-C9-S10-O11 -136°; C9-S10-N13-C14 -87°; S10-N13-C14-O15 -73°; N13-C14-O15-H32 63°; hydrogen bond O15-H···O12 2.14 Å | 0.09
3: C1-C2-C5-C6 -1°; C8-C9-S10-O11 -139°; C9-S10-N13-C14 -88°; S10-N13-C14-O15 -73°; N13-C14-O15-H32 62°; hydrogen bond O15-H···O12 2.14 Å | 0.56
4: C1-C2-C5-C6 -123°; C8-C9-S10-O11 -144°; C9-S10-N13-C14 -90°; S10-N13-C14-O15 -73°; N13-C14-O15-H32 63°; hydrogen bond O15-H···O12 2.16 Å | 0.57
5: C1-C2-C5-C6 0°; C8-C9-S10-O11 11°; C9-S10-N13-C14 -178°; S10-N13-C14-O15 -76°; N13-C14-O15-H32 60° | 13.27

**CC(C)CNS(=O)(=O)c1cccc(C#N)c1**

1: C1-C2-C4-N5 64°; C2-C4-N5-S6 -158°; C4-N5-S6-O7 50°; N5-S6-C9-C10 -92° | 0.00
2: C1-C2-C4-N5 174°; C2-C4-N5-S6 158°; C4-N5-S6-O7 177°; N5-S6-C9-C10 -90° | 0.30
3: C1-C2-C4-N5 -60°; C2-C4-N5-S6 -159°; C4-N5-S6-O7 51°; N5-S6-C9-C10 -88° | 0.44
4: C1-C2-C4-N5 -174°; C2-C4-N5-S6 -154°; C4-N5-S6-O7 -162°; N5-S6-C9-C10 75° | 2.69
5: C1-C2-C4-N5 -174°; C2-C4-N5-S6 -156°; C4-N5-S6-O7 -162°; N5-S6-C9-C10 -112° | 2.74